Tautomers, calculated (gas phase, 298.15 K, ±0.013 to 0.04 eV)

tautomer A: tautomer B; ΔH (A to B) (eV); ΔG (A to B) (eV); B at equilibrium (%)
- CN(CCC(=O)n1cc(CC(O)OC(F)(F)F)cn1)CB(O)O: CN(CC=C(O)n1cc(CC(O)OC(F)(F)F)cn1)CB(O)O; 0.796; 0.745; <1
- COc1cccc(C(=O)CO)c1: COc1cccc(C(O)C=O)c1; 0.257; 0.257; <1
- COc1cccc(C(=O)CO)c1: COc1cccc(C(O)=CO)c1; 0.470; 0.451; <1
- C=CNC(=S)NC(C)C: CC=NC(S)=NC(C)C; 0.369; 0.350; <1
- C=CNC(=S)NC(C)C: C=CNC(S)=NC(C)C; 0.477; 0.457; <1
- C=CNC(=S)NC(C)C: CC=NC(=S)NC(C)C; -0.129; -0.136; >99
- C=CNC(=S)NC(C)C: C=CN=C(S)NC(C)C; 0.413; 0.401; <1
- CC(=O)Oc1cc(C(F)(F)F)no1: C=C(O)Oc1cc(C(F)(F)F)no1; 1.150; 1.168; <1
- CON1C(=O)CC(=O)NC1=O: CON1C(=O)CC(=O)N=C1O; 0.798; 0.807; <1
- CON1C(=O)CC(=O)NC1=O: CON1C(=O)CC(O)=NC1=O; 0.559; 0.569; <1
- CON1C(=O)CC(=O)NC1=O: COn1c(O)nc(O)cc1=O; 0.621; 0.675; <1
- CON1C(=O)CC(=O)NC1=O: COn1c(O)cc(=O)nc1O; 1.219; 1.247; <1
- Cc1cc2c(o1)NCC2: CC1=CC2CCN=C2O1; -0.114; -0.094; 98
- CS(=O)(=O)C1CC1CC(=O)O: CS(=O)(=O)C1CC1C=C(O)O; 0.950; 0.964; <1
- CC(=O)Nc1ccc([N+](=O)[O-])nc1: C=C(O)Nc1ccc([N+](=O)[O-])nc1; 1.036; 1.066; <1
- CC(=O)Nc1ccc([N+](=O)[O-])nc1: CC(O)=Nc1ccc([N+](=O)[O-])nc1; 0.420; 0.440; <1
- CC(=O)c1cn[nH]n1: CC(O)=C1C=NN=N1; 0.965; 0.984; <1
- CC(=O)c1cn[nH]n1: CC(=O)C1C=NN=N1; 1.315; 1.308; <1
- CC(=O)c1cn[nH]n1: C=C(O)c1cnn[nH]1; 0.655; 0.677; <1
- CC(=O)c1cn[nH]n1: C=C(O)c1c[nH]nn1; 0.590; 0.624; <1
- CC(C)(C)c1c(S)cccc1Cc1ccccc1: CC(C)(C)C1C(S)=CC=CC1=Cc1ccccc1; 0.584; 0.569; <1
- CC(C)(C)c1c(S)cccc1Cc1ccccc1: CC(C)(C)C1=C(S)CC=CC1=Cc1ccccc1; 0.936; 0.902; <1
- CC(C)(C)c1c(S)cccc1Cc1ccccc1: CC(C)(C)C1=C(Cc2ccccc2)C=CCC1=S; 0.874; 0.858; <1
- CC(C)(C)c1c(S)cccc1Cc1ccccc1: CC(C)(C)C1=C(S)C=CCC1=Cc1ccccc1; 0.951; 0.902; <1
- NC(C(=O)O)C(=O)OCF: N=C(C(=O)OCF)C(O)O; 0.951; 0.936; <1
- NC(C(=O)O)C(=O)OCF: NC(C(=O)OCF)=C(O)O; 0.199; 0.237; <1
- NC(C(=O)O)C(=O)OCF: NC(C(=O)O)=C(O)OCF; 0.333; 0.373; <1
- NC(C(=O)O)C(=O)OCF: N=C(C(=O)O)C(O)OCF; 0.725; 0.737; <1
- CC(N)C(=O)O: CC(N)=C(O)O; 0.907; 0.912; <1
- CC(N)C(=O)O: C=C(N)C(O)O; 0.977; 0.998; <1
- CC(N)C(=O)O: CC(=N)C(O)O; 0.793; 0.786; <1